# Computed electron affinities of radicals (gas phase, 298.15 K, machine-learned potential, ±0.8 kcal/mol)

| radical | anion | electron affinity (kcal/mol) |
| --- | --- | --- |
| Cc1ccc2c(c1C(=O)Nc1cccc3c1CCCN3)C=C[N]2 | Cc1ccc2[n-]ccc2c1C(=O)Nc1cccc2c1CCCN2 | 67.0 |
| Cc1ccc2[nH]ccc2c1C(=O)[N]c1cccc2c1CCCN2 | Cc1ccc2[nH]ccc2c1C(=O)[N-]c1cccc2c1CCCN2 | 61.1 |
| Cc1ccc2[nH]ccc2c1C(=O)Nc1cccc2c1CCC[N]2 | Cc1ccc2[nH]ccc2c1C(=O)Nc1cccc2c1CCC[N-]2 | 39.0 |